A distorted molecule, computed positions (Å) and forces (eV/Å, ±0.009). Atoms in the order of the SMILES, hydrogens last

## C/N=C(/O)CCc1ccccc1

Energy above the relaxed shape: 6.938 eV

25
positions, forces
C -0.901 -1.865 0.962 5.275 5.422 6.540
N -1.322 -1.887 -0.266 -11.675 -2.905 9.984
C -0.698 -1.732 -1.159 9.938 4.047 -15.431
O -1.224 -1.702 -2.423 5.233 0.133 -1.311
C 0.726 -1.292 -1.403 3.132 -5.671 3.451
C 1.013 0.101 -1.507 2.688 2.018 -7.101
C 0.540 0.901 -0.493 0.421 3.673 7.533
C -0.713 1.473 -0.283 3.180 -3.422 -4.323
C -1.002 2.084 0.848 -5.210 3.955 2.465
C -0.211 2.409 1.916 -0.863 -2.817 -0.815
C 0.955 1.573 1.860 1.121 6.710 9.172
C 1.489 1.105 0.830 -3.330 -3.128 -9.680
H -1.104 -0.825 1.738 0.304 -2.376 -2.859
H -1.116 -2.533 1.647 -2.727 -3.942 2.510
H 0.230 -2.010 1.114 -0.810 0.843 -0.735
H -2.092 -1.750 -2.340 -6.267 -0.497 0.458
H 1.170 -1.943 -2.181 -0.562 0.794 -0.169
H 1.388 -1.700 -0.497 -1.430 0.765 -1.322
H 0.634 0.386 -2.566 -0.229 0.128 1.560
H 2.125 0.375 -1.765 -1.528 -1.099 1.033
H -1.372 1.336 -1.122 -0.759 0.239 0.136
H -2.097 2.435 0.837 1.644 -0.083 0.366
H -0.706 2.924 2.744 0.955 -0.295 -0.044
H 1.737 1.884 2.731 -1.709 -1.299 -1.576
H 2.410 0.757 0.633 3.207 -1.192 0.157